**Bond dissociation enthalpies of N#CC(O)CC(F)F, computed (gas phase, 298.15 K, machine-learned potential, ±0.5 kcal/mol)**

bond	radicals formed	bond dissociation enthalpy (kcal/mol)
C-C	[C]#N + O[CH]CC(F)F	111.4
C-O	N#C[CH]CC(F)F + [OH] (hydroxyl radical)	85.3
C-C	N#C[CH]O + [CH2]C(F)F	79.5
C-C	[CH2]C(O)C#N + F[CH]F	96.4
C-F	N#CC(O)C[CH]F + [F] (fluorine atom)	120.8
C-H	N#C[C](O)CC(F)F + [H] (hydrogen atom)	86.5
O-H	N#CC([O])CC(F)F + [H] (hydrogen atom)	109.1
C-H	N#CC(O)[CH]C(F)F + [H] (hydrogen atom)	103.9
C-H	N#CC(O)C[C](F)F + [H] (hydrogen atom)	102.7